## Bonds broken and formed, computed (gas phase, 298.15 K, bond dissociation enthalpies in kcal/mol, from a machine-learned potential, ±0.5 kcal/mol)

O=c1cc(C(F)F)[nH]c(=O)[nH]1 + N → Nc1cc(=O)[nH]c(=O)[nH]1 + FCF
Broken: C-C in O=c1cc(C(F)F)[nH]c(=O)[nH]1 104.9, N-H in N 107.2
Formed: C-N in Nc1cc(=O)[nH]c(=O)[nH]1 108.8, C-H in FCF 101.6
ΔH = 212.1 - 210.4 = 1.7 kcal/mol